Molecules relaxed and distorted: calculated positions (bohr); atoms in the order of the SMILES, hydrogens last

**NCC(=O)C[C@@H](O)C1CC1**

0.0122 hartree higher:
atom  x (bohr)  y (bohr)  z (bohr)
N1    5.281     -2.395    1.986
C2    4.136     -0.192    0.716
C3    2.336     -0.796    -1.330
O4    1.740     -2.953    -2.026
C5    1.022     1.479     -2.591
C6    -1.796    1.433     -2.143
O7    -3.007    -0.709    -3.134
C8    -2.430    1.593     0.674
C9    -2.502    -0.664    2.408
C10   -4.857    0.807     1.765
H11   3.813     -3.472    2.697
H12   6.060     -3.458    0.630
H13   3.288     1.029     2.139
H14   5.658     0.925     -0.128
H15   1.895     3.273     -1.922
H16   1.358     1.387     -4.601
H17   -2.711    3.054     -3.039
H18   -1.806    -2.146    -3.070
H19   -1.609    3.324     1.512
H20   -2.288    -2.472    1.486
H21   -1.789    -0.525    4.242
H22   -6.172    -0.031    0.445
H23   -5.793    1.943     3.337

Relaxed:
atom  x (bohr)  y (bohr)  z (bohr)
N1    5.273     -2.417    1.956
C2    4.189     -0.244    0.713
C3    2.291     -0.780    -1.361
O4    1.752     -2.929    -1.973
C5    1.023     1.455     -2.600
C6    -1.832    1.409     -2.082
O7    -2.969    -0.755    -3.153
C8    -2.379    1.645     0.719
C9    -2.525    -0.666    2.369
C10   -4.878    0.800     1.740
H11   3.873     -3.477    2.712
H12   6.113     -3.544    0.660
H13   3.239     0.961     2.096
H14   5.685     0.924     -0.105
H15   1.825     3.224     -1.911
H16   1.329     1.335     -4.634
H17   -2.671    3.032     -3.044
H18   -1.771    -2.123    -3.030
H19   -1.572    3.320     1.576
H20   -2.310    -2.487    1.476
H21   -1.785    -0.532    4.267
H22   -6.156    -0.065    0.407
H23   -5.740    1.919     3.208

**C=CO[C@@H](/C=C\[SiH3])B(O)O**

Relaxed:
atom  x (bohr)  y (bohr)  z (bohr)
C1    -4.877    -1.458    -0.459
C2    -2.865    -2.546    0.589
O3    -0.381    -2.044    0.124
C4    0.165     -0.280    -1.858
C5    -0.154    2.415     -1.025
C6    0.025     3.246     1.359
Si7   0.778     1.385     4.251
B8    3.002     -0.784    -2.722
O9    3.903     0.558     -4.712
O10   4.475     -2.490    -1.507
H11   -4.759    0.054     -1.819
H12   -6.721    -2.099    0.116
H13   -3.030    -4.008    2.003
H14   -1.098    -0.652    -3.454
H15   -0.468    3.743     -2.558
H16   -0.226    5.266     1.619
H17   1.374     3.230     6.262
H18   3.020     -0.232    3.884
H19   -1.353    -0.180    5.139
H20   5.632     0.153     -5.079
H21   3.556     -3.281    -0.153

0.0118 hartree higher:
atom  x (bohr)  y (bohr)  z (bohr)
C1    -4.919    -1.441    -0.444
C2    -2.826    -2.579    0.611
O3    -0.352    -2.032    0.130
C4    0.157     -0.366    -1.825
C5    -0.224    2.394     -1.081
C6    -0.028    3.190     1.341
Si7   0.706     1.394     4.276
B8    3.015     -0.749    -2.702
O9    3.845     0.491     -4.769
O10   4.454     -2.509    -1.461
H11   -4.707    0.070     -1.841
H12   -6.722    -2.085    0.133
H13   -3.010    -3.960    2.032
H14   -1.083    -0.616    -3.455
H15   -0.453    3.820     -2.624
H16   -0.220    5.250     1.635
H17   1.417     3.266     6.250
H18   3.080     -0.259    3.842
H19   -1.437    -0.244    5.176
H20   5.638     0.154     -5.029
H21   3.579     -3.381    -0.150

**NC1CCN([N+](=O)[O-])CC1**

Relaxed:
atom  x (bohr)  y (bohr)  z (bohr)
N1    -1.174    -5.000    -0.988
C2    -0.144    -2.652    0.019
C3    1.210     -1.223    -2.070
C4    2.196     1.309     -1.148
N5    0.108     2.762     -0.067
N6    0.708     5.268     0.440
O7    -0.616    6.382     1.966
O8    2.456     6.196     -0.746
C9    -1.316    1.522     1.952
C10   -2.280    -1.012    1.010
H11   0.229     -6.124    -1.640
H12   -2.077    -5.980    0.383
H13   1.204     -2.962    1.571
H14   -0.107    -0.938    -3.631
H15   2.803     -2.321    -2.784
H16   3.677     1.044     0.278
H17   2.993     2.389     -2.694
H18   -2.868    2.746     2.481
H19   -0.099    1.270     3.612
H20   -3.646    -0.725    -0.509
H21   -3.257    -1.953    2.563

0.0530 hartree higher:
atom  x (bohr)  y (bohr)  z (bohr)
N1    -0.987    -5.083    -0.928
C2    -0.122    -2.646    0.004
C3    1.187     -1.178    -2.014
C4    2.348     1.337     -1.085
N5    0.119     2.700     -0.057
N6    0.634     5.231     0.482
O7    -0.555    6.256     1.910
O8    2.353     6.173     -0.739
C9    -1.314    1.517     1.904
C10   -2.303    -1.005    0.898
H11   0.081     -6.160    -1.661
H12   -2.035    -5.795    0.471
H13   1.191     -3.012    1.619
H14   -0.116    -0.957    -3.655
H15   2.834     -2.392    -2.819
H16   3.786     1.021     0.177
H17   3.114     2.413     -2.649
H18   -2.759    2.730     2.447
H19   -0.033    1.150     3.674
H20   -3.770    -0.683    -0.556
H21   -3.189    -1.980    2.619

**C=CO[C@@H](/C=C\N(C)C)c1ccc([N+](=O)[O-])cc1**

Relaxed:
atom  x (bohr)  y (bohr)  z (bohr)
C1    5.366     1.046     -1.491
C2    5.176     -0.813    0.197
O3    3.048     -1.813    1.231
C4    0.694     -0.844    0.322
C5    -1.362    -2.627    1.083
C6    -2.468    -4.267    -0.499
N7    -1.767    -4.710    -3.013
C8    0.775     -5.707    -3.387
C9    -3.622    -6.181    -4.400
C10   0.153     1.765     1.357
C11   1.192     2.574     3.635
C12   0.584     4.935     4.607
C13   -1.069    6.455     3.261
N14   -1.709    8.956     4.274
O15   -0.768    9.569     6.292
O16   -3.143    10.279    3.036
C17   -2.134    5.702     0.989
C18   -1.508    3.338     0.048
H19   7.227     1.575     -2.127
H20   3.770     2.076     -2.229
H21   6.823     -1.767    0.940
H22   0.762     -0.750    -1.742
H23   -2.060    -2.498    2.999
H24   -4.089    -5.334    0.174
H25   0.893     -7.701    -2.823
H26   1.268     -5.563    -5.381
H27   2.146     -4.651    -2.289
H28   -5.479    -5.328    -4.205
H29   -3.714    -8.148    -3.742
H30   -3.125    -6.192    -6.396
H31   2.491     1.358     4.636
H32   1.371     5.606     6.363
H33   -3.408    6.953     0.006
H34   -2.318    2.702     -1.719

0.3501 hartree higher:
atom  x (bohr)  y (bohr)  z (bohr)
C1    5.560     1.019     -1.469
C2    5.342     -0.809    0.161
O3    3.008     -2.029    1.236
C4    0.742     -0.755    0.088
C5    -1.555    -2.606    1.187
C6    -2.417    -4.341    -0.560
N7    -1.737    -4.887    -3.045
C8    1.011     -5.677    -3.348
C9    -3.592    -5.953    -4.540
C10   -0.158    1.695     1.348
C11   1.190     2.418     3.810
C12   0.651     4.690     4.340
C13   -0.938    6.305     3.404
N14   -1.915    9.140     4.344
O15   -0.865    9.758     6.274
O16   -3.183    10.179    3.105
C17   -2.006    5.878     0.737
C18   -1.467    3.360     -0.097
H19   7.342     1.496     -2.068
H20   3.742     1.991     -2.246
H21   7.077     -2.017    1.049
H22   0.876     -0.868    -1.611
H23   -1.990    -2.604    3.149
H24   -3.964    -5.222    -0.075
H25   1.020     -7.683    -2.645
H26   1.352     -5.569    -5.319
H27   2.220     -4.632    -2.326
H28   -5.247    -5.213    -4.123
H29   -3.767    -8.263    -3.828
H30   -3.150    -6.094    -6.301
H31   2.266     1.500     4.575
H32   1.269     5.620     6.274
H33   -3.473    6.784     0.142
H34   -2.140    2.839     -1.978

**N#Cc1ccc(CC(=S)OCO)cc1**

Relaxed:
atom  x (bohr)  y (bohr)  z (bohr)
N1    1.414     -7.110    -7.491
C2    1.522     -5.565    -5.946
C3    1.657     -3.654    -4.028
C4    2.043     -1.134    -4.704
C5    2.178     0.700     -2.836
C6    1.938     0.049     -0.294
C7    2.017     2.081     1.707
C8    -0.620    3.035     2.215
S9    -1.735    5.673     1.052
O10   -1.875    1.402     3.641
C11   -4.526    1.902     4.107
O12   -4.885    3.872     5.755
C13   1.546     -2.471    0.360
C14   1.406     -4.324    -1.489
H15   2.237     -0.631    -6.672
H16   2.465     2.657     -3.355
H17   3.177     3.656     1.088
H18   2.776     1.317     3.462
H19   -5.399    2.222     2.269
H20   -5.200    0.183     4.992
H21   -4.595    5.408     4.816
H22   1.347     -2.983    2.328
H23   1.110     -6.279    -0.984

0.0255 hartree higher:
atom  x (bohr)  y (bohr)  z (bohr)
N1    1.414     -7.110    -7.491
C2    1.522     -5.565    -5.946
C3    1.657     -3.654    -4.028
C4    2.043     -1.134    -4.704
C5    2.178     0.700     -2.836
C6    1.938     0.049     -0.294
C7    2.017     2.081     1.707
C8    -0.620    3.035     2.215
S9    -1.735    5.673     1.052
O10   -1.875    1.402     3.641
C11   -4.526    1.902     4.107
O12   -4.885    3.872     5.755
C13   1.523     -2.533    0.597
C14   1.406     -4.324    -1.489
H15   2.237     -0.631    -6.672
H16   2.465     2.657     -3.355
H17   3.177     3.656     1.088
H18   2.776     1.317     3.462
H19   -5.399    2.222     2.269
H20   -5.200    0.183     4.992
H21   -4.595    5.408     4.816
H22   1.347     -2.983    2.328
H23   1.110     -6.279    -0.984

**C#C[C@@H](Br)C[Si](C)(C)C**

Relaxed:
atom  x (bohr)  y (bohr)  z (bohr)
C1    -5.063    2.062     -2.957
C2    -4.163    2.090     -0.863
C3    -3.027    2.086     1.635
Br4   -5.759    2.524     4.150
C5    -1.495    -0.267    2.213
Si6   1.358     -0.761    0.100
C7    2.807     2.376     -0.621
C8    0.463     -2.403    -2.886
C9    3.637     -2.765    1.902
H10   -5.874    2.045     -4.790
H11   -1.902    3.787     1.888
H12   -2.725    -1.921    2.111
H13   -0.826    -0.135    4.161
H14   3.327     3.385     1.101
H15   4.519     2.145     -1.747
H16   1.512     3.568     -1.696
H17   -0.769    -1.231    -4.046
H18   2.148     -2.856    -3.987
H19   -0.524    -4.169    -2.496
H20   2.804     -4.585    2.397
H21   5.325     -3.135    0.778
H22   4.230     -1.845    3.649

0.1855 hartree higher:
atom  x (bohr)  y (bohr)  z (bohr)
C1    -5.193    1.912     -2.865
C2    -4.163    2.081     -0.757
C3    -3.302    2.090     1.676
Br4   -5.610    2.745     4.143
C5    -1.512    -0.425    2.273
Si6   1.045     -0.725    -0.120
C7    2.677     2.244     -0.390
C8    0.702     -2.394    -2.775
C9    3.428     -2.685    1.980
H10   -5.686    2.085     -4.845
H11   -2.087    3.789     1.864
H12   -2.755    -2.029    2.101
H13   -1.066    -0.081    4.084
H14   3.190     3.569     1.019
H15   4.435     2.162     -1.819
H16   1.343     3.584     -1.792
H17   -0.920    -1.015    -4.194
H18   1.996     -2.787    -3.908
H19   -0.552    -4.121    -2.566
H20   2.944     -4.630    2.422
H21   5.287     -3.335    0.790
H22   4.038     -2.061    3.425